Conformers (calculated, isolated molecules, atoms numbered as in the SMILES, hydrogens last, from a machine-learned potential, ±0.4 kJ/mol):

NC(=O)CNS(=O)(=O)CC(N)=O

| conformer | shape | relative energy (kJ/mol) |
| --- | --- | --- |
| 1 | H13-N1-C2-O3 179°; N1-C2-C4-N5 14°; C2-C4-N5-S6 -120°; C4-N5-S6-O7 -14°; N5-S6-C9-C10 57°; hydrogen bond N1-H···O12 2.01 Å | 0.00 |
| 2 | H13-N1-C2-O3 7°; N1-C2-C4-N5 -23°; C2-C4-N5-S6 142°; C4-N5-S6-O7 131°; N5-S6-C9-C10 54°; hydrogen bond N1-H···O12 2.11 Å | 4.41 |
| 3 | H13-N1-C2-O3 0°; N1-C2-C4-N5 49°; C2-C4-N5-S6 -106°; C4-N5-S6-O7 176°; N5-S6-C9-C10 -63°; hydrogen bond N1-H···O8 2.12 Å | 10.48 |

NC(=O)CNS(=O)(=O)CC=O

| conformer | shape | relative energy (kJ/mol) |
| --- | --- | --- |
| 1 | H12-N1-C2-O3 -176°; N1-C2-C4-N5 -7°; C2-C4-N5-S6 114°; C4-N5-S6-O7 17°; N5-S6-C9-C10 -65°; hydrogen bond N1-H···O11 2.08 Å | 0.00 |
| 2 | H12-N1-C2-O3 -13°; N1-C2-C4-N5 -174°; C2-C4-N5-S6 99°; C4-N5-S6-O7 -176°; N5-S6-C9-C10 87° | 1.46 |
| 3 | H12-N1-C2-O3 -174°; N1-C2-C4-N5 15°; C2-C4-N5-S6 -137°; C4-N5-S6-O7 48°; N5-S6-C9-C10 -64° | 4.85 |
| 4 | H12-N1-C2-O3 -169°; N1-C2-C4-N5 47°; C2-C4-N5-S6 -94°; C4-N5-S6-O7 160°; N5-S6-C9-C10 -62°; hydrogen bond N1-H···O8 2.07 Å | 7.38 |
| 5 | H12-N1-C2-O3 1°; N1-C2-C4-N5 -171°; C2-C4-N5-S6 94°; C4-N5-S6-O7 177°; N5-S6-C9-C10 -178° | 7.69 |